**Computed reaction enthalpies from bond strengths (isolated molecules, 298.15 K, bond dissociation enthalpies in kJ/mol, from a machine-learned potential, ±2 kJ/mol)**

NC(=O)CC(=O)C=CCCO + methane, C → CC=CC(=O)CC(N)=O + ethanol, CCO; broken C-C in NC(=O)CC(=O)C=CCCO 435, C-H in methane, C 438; formed C-C in CC=CC(=O)CC(N)=O 430, C-H in ethanol, CCO 426; ΔH 873 - 856 = 17 kJ/mol